Calculated isomers (gas phase, 298.15 K)

**C12H20O2SSi (±0.03 eV)**

isomer	enthalpy above the lowest of these (eV)
CCc1cccc([Si](C)(C)C)c1S(C)(=O)=O	0.863
C[C@H](C[Si](C)(C)C)OC(=O)Cc1cccs1	0.220
C[C@H](Cc1cccs1)OC(=O)C[Si](C)(C)C	0.000

**C6H9BrO2 (±0.008 eV)**

isomer	enthalpy above the lowest of these (eV)
O=C1CC[C@H](Br)C[C@@H]1O	0.032
O=C1CC[C@H](Br)C[C@H]1O	0.000

**C8H13NO4 (±0.02 eV)**

isomer	enthalpy above the lowest of these (eV)
COCc1ccc([C@H](NO)OC)o1	4.133
CC(=O)NCOC(=O)[C@H](O)C1CC1	0.931
CC(=O)OCOC(=O)/C=C/N(C)C	0.904
CC(=O)O[C@H]1C[C@H](N(C)C)C(=O)O1	0.603
COC[C@H]1COC(=O)[C@@H]1NC(C)=O	0.557
CC(=O)N[C@H]1C(=O)OC[C@@H]1CCO	0.145
COC(=O)N1CC[C@H](OC(C)=O)C1	0.064
CC(=O)CCC(=O)C[C@H](O)C(N)=O	0.000

**C11H18ClF2N2PS (±0.012 eV)**

isomer	enthalpy above the lowest of these (eV)
CC#CN1[C@H](Cl)[C@H](C(F)F)S[C@@H]1N(C)CP(C)C	0.100
CC#CN1[C@H](N(C)CP(C)C)S[C@@H](C(F)F)[C@H]1Cl	0.022
CC#CN1[C@H](N(C)CP(C)C)S[C@H](C(F)F)[C@H]1Cl	0.010
CC#CN1[C@H](Cl)[C@@H](C(F)F)S[C@@H]1N(C)CP(C)C	0.000